Electron affinities of radicals, computed (isolated molecules, 298.15 K, from a machine-learned potential, ±0.02 eV):

radical: anion; electron affinity (eV)
COP(=O)(OC)OCc1ccc([NH])cc1: COP(=O)(OC)OCc1ccc([NH-])cc1; 2.109
[C]#CCCOP(OC)OC: [C-]#CCCOP(OC)OC; 3.107